Computed conformers (gas phase, atoms numbered as in the SMILES, hydrogens last, ±0.004 eV)

C#CCC/C(O)=C\NC(C)=O

| conformer | shape | relative energy (eV) |
| --- | --- | --- |
| 1 | C2-C3-C4-C5 69°; C3-C4-C5-O6 81°; C4-C5-O6-H17 -177°; C5-C7-N8-C9 -159°; C7-N8-C9-C10 -172° | 0.000 |
| 2 | C2-C3-C4-C5 -178°; C3-C4-C5-O6 71°; C4-C5-O6-H17 -177°; C5-C7-N8-C9 -180°; C7-N8-C9-C10 -178° | 0.082 |
| 3 | C2-C3-C4-C5 -81°; C3-C4-C5-O6 -166°; C4-C5-O6-H17 -177°; C5-C7-N8-C9 -164°; C7-N8-C9-C10 -172° | 0.113 |
| 4 | C2-C3-C4-C5 -62°; C3-C4-C5-O6 78°; C4-C5-O6-H17 -39°; C5-C7-N8-C9 -176°; C7-N8-C9-C10 179° | 0.121 |
| 5 | C2-C3-C4-C5 -61°; C3-C4-C5-O6 100°; C4-C5-O6-H17 -176°; C5-C7-N8-C9 -180°; C7-N8-C9-C10 -179° | 0.169 |

CC(=O)N[C@@H](N)C(=O)OCCN

| conformer | shape | relative energy (eV) |
| --- | --- | --- |
| 1 | C1-C2-N4-C5 -178°; C2-N4-C5-N6 -172°; N4-C5-N6-H18 81°; N4-C5-C7-O8 -57°; C5-C7-O9-C10 -178°; hydrogen bond N12-H···O3 2.22 Å | 0.000 |
| 2 | C1-C2-N4-C5 -179°; C2-N4-C5-N6 154°; N4-C5-N6-H18 -87°; N4-C5-C7-O8 -155°; C5-C7-O9-C10 165° | 0.009 |
| 3 | C1-C2-N4-C5 169°; C2-N4-C5-N6 180°; N4-C5-N6-H18 169°; N4-C5-C7-O8 -26°; C5-C7-O9-C10 -173° | 0.055 |
| 4 | C1-C2-N4-C5 -176°; C2-N4-C5-N6 67°; N4-C5-N6-H18 179°; N4-C5-C7-O8 -1°; C5-C7-O9-C10 179° | 0.070 |
| 5 | C1-C2-N4-C5 171°; C2-N4-C5-N6 159°; N4-C5-N6-H18 172°; N4-C5-C7-O8 -6°; C5-C7-O9-C10 180° | 0.107 |

CC(=O)Oc1ccc2cccc(CN)c2c1

| conformer | shape | relative energy (eV) |
| --- | --- | --- |
| 1 | C1-C2-O4-C5 179°; C2-O4-C5-C6 131°; C11-C12-C13-N14 -106°; C12-C13-N14-H27 56° | 0.000 |
| 2 | C1-C2-O4-C5 -180°; C2-O4-C5-C6 -65°; C11-C12-C13-N14 104°; C12-C13-N14-H27 56° | 0.015 |
| 3 | C1-C2-O4-C5 -179°; C2-O4-C5-C6 66°; C11-C12-C13-N14 0°; C12-C13-N14-H27 60° | 0.035 |
| 4 | C1-C2-O4-C5 -179°; C2-O4-C5-C6 131°; C11-C12-C13-N14 -6°; C12-C13-N14-H27 -71° | 0.041 |
| 5 | C1-C2-O4-C5 180°; C2-O4-C5-C6 -132°; C11-C12-C13-N14 103°; C12-C13-N14-H27 58° | 0.043 |

C=COCOC(C)=O

| conformer | shape | relative energy (eV) |
| --- | --- | --- |
| 1 | C1-C2-O3-C4 -9°; C2-O3-C4-O5 72°; O3-C4-O5-C6 83°; C4-O5-C6-C7 -177° | 0.000 |
| 2 | C1-C2-O3-C4 168°; C2-O3-C4-O5 -83°; O3-C4-O5-C6 97°; C4-O5-C6-C7 -177° | 0.020 |
| 3 | C1-C2-O3-C4 -169°; C2-O3-C4-O5 69°; O3-C4-O5-C6 84°; C4-O5-C6-C7 -175° | 0.037 |
| 4 | C1-C2-O3-C4 7°; C2-O3-C4-O5 -76°; O3-C4-O5-C6 -178°; C4-O5-C6-C7 179° | 0.041 |
| 5 | C1-C2-O3-C4 -1°; C2-O3-C4-O5 179°; O3-C4-O5-C6 83°; C4-O5-C6-C7 -176° | 0.055 |

16
C=COCOC(C)=O conformer 1, 0.000 eV
C -2.3628 -0.6975 -0.2918
C -1.4928 -1.7046 -0.2515
O -0.1749 -1.6843 -0.6036
C 0.2873 -0.5323 -1.2354
O 0.3853 0.5628 -0.3374
C 1.5219 0.6098 0.4096
C 1.4668 1.7585 1.3678
O 2.4276 -0.1670 0.2886
H -2.0963 0.3060 -0.5813
H -3.3809 -0.8942 0.0025
H -1.7676 -2.6927 0.0855
H -0.4091 -0.2097 -2.0070
H 1.2665 -0.7750 -1.6306
H 1.3704 2.6898 0.8135
H 0.5896 1.6593 2.0032
H 2.3690 1.7711 1.9679

16
C=COCOC(C)=O conformer 2, 0.020 eV
C 1.9409 2.1207 0.7847
C 0.7270 1.5877 0.7234
O -0.0503 1.7340 -0.3976
C -1.1816 0.9317 -0.4564
O -0.8670 -0.3684 -0.9505
C -0.6703 -1.3450 -0.0313
C -0.2698 -2.6220 -0.7008
O -0.7955 -1.1851 1.1540
H 2.5163 2.0193 1.6897
H 2.3583 2.6588 -0.0523
H 0.2736 1.0283 1.5314
H -1.6614 0.8384 0.5159
H -1.8375 1.3703 -1.1983
H 0.7386 -2.5065 -1.0948
H -0.2906 -3.4305 0.0204
H -0.9308 -2.8318 -1.5374

16
C=COCOC(C)=O conformer 3, 0.037 eV
C 2.6543 0.3023 1.5010
C 1.4054 -0.1469 1.4972
O 0.9850 -1.0825 0.5922
C -0.3925 -1.2715 0.5541
O -1.0551 -0.1378 0.0117
C -1.1133 -0.0862 -1.3482
C -1.7340 1.2008 -1.7943
O -0.7195 -0.9662 -2.0610
H 2.9575 1.0150 2.2499
H 3.3724 -0.0384 0.7714
H 0.6564 0.1821 2.2081
H -0.5713 -2.1428 -0.0649
H -0.8049 -1.3825 1.5556
H -1.0894 2.0273 -1.5014
H -1.8580 1.1888 -2.8707
H -2.6930 1.3384 -1.3005

16
C=COCOC(C)=O conformer 4, 0.041 eV
C 1.7439 -1.6891 -0.2672
C 1.8133 -1.3436 1.0156
O 0.8657 -0.7018 1.7604
C -0.3652 -0.4950 1.1633
O -0.2299 0.5915 0.2409
C -1.3728 0.9318 -0.3844
C -1.1542 2.0827 -1.3179
O -2.4177 0.3634 -0.1932
H 2.5783 -2.2203 -0.6954
H 0.9057 -1.4558 -0.9035
H 2.6780 -1.5539 1.6261
H -0.7116 -1.3802 0.6299
H -1.0636 -0.2188 1.9462
H -0.3828 1.8263 -2.0407
H -2.0826 2.3176 -1.8252
H -0.8046 2.9453 -0.7549

CC(=O)[C@@H]1CCC(=O)[C@@H](C(C)=O)C1

| conformer | shape | relative energy (eV) |
| --- | --- | --- |
| 1 | C1-C2-C4-C5 -153°; C7-C9-C10-C11 -50° | 0.000 |
| 2 | C1-C2-C4-C5 -88°; C7-C9-C10-C11 -75° | 0.005 |
| 3 | C1-C2-C4-C5 -80°; C7-C9-C10-C11 -73° | 0.024 |
| 4 | C1-C2-C4-C5 33°; C7-C9-C10-C11 -143° | 0.114 |

NS(=O)(=O)c1cc(CCO)no1

| conformer | shape | relative energy (eV) |
| --- | --- | --- |
| 1 | H13-N1-S2-O3 44°; N1-S2-C5-C6 -120°; C6-C7-C8-C9 -171°; C7-C8-C9-O10 -65°; C8-C9-O10-H20 69°; hydrogen bond O10-H···N11 2.19 Å | 0.000 |
| 2 | H13-N1-S2-O3 133°; N1-S2-C5-C6 -121°; C6-C7-C8-C9 -173°; C7-C8-C9-O10 -65°; C8-C9-O10-H20 69°; hydrogen bond O10-H···N11 2.19 Å | 0.015 |
| 3 | H13-N1-S2-O3 45°; N1-S2-C5-C6 -121°; C6-C7-C8-C9 -63°; C7-C8-C9-O10 66°; C8-C9-O10-H20 -173° | 0.035 |
| 4 | H13-N1-S2-O3 0°; N1-S2-C5-C6 -117°; C6-C7-C8-C9 -63°; C7-C8-C9-O10 66°; C8-C9-O10-H20 -175° | 0.058 |
| 5 | H13-N1-S2-O3 44°; N1-S2-C5-C6 -121°; C6-C7-C8-C9 -71°; C7-C8-C9-O10 176°; C8-C9-O10-H20 175° | 0.088 |